Computed bonds broken and formed (isolated molecules, 298.15 K, bond dissociation enthalpies in kcal/mol, machine-learned potential, ±0.6 kcal/mol):

CC(C)(C)CC(N)CCc1ccccc1 + water, O -> NC(O)CCc1ccccc1 + neopentane, CC(C)(C)C; broken C-C in CC(C)(C)CC(N)CCc1ccccc1 80.8, O-H in water, O 118.6; formed C-O in NC(O)CCc1ccccc1 94.4, C-H in neopentane, CC(C)(C)C 102.5; ΔH 199.4 - 196.9 = 2.5 kcal/mol